# Bonds broken and formed, calculated (isolated molecules, 298.15 K, bond dissociation enthalpies in kJ/mol, from a machine-learned potential, ±2 kJ/mol)

CCNCCl + OO -> CCNO + OCCl
Broken: N-C in CCNCCl 361.7, O-O in OO 209.5
Formed: N-O in CCNO 264.0, C-O in OCCl 395.7
ΔH = 571.2 - 659.7 = -88.5 kJ/mol

C=C(C(=O)OC)C1CC1 + [H][H] -> COC=O + C=CC1CC1
Broken: C-C in C=C(C(=O)OC)C1CC1 422.9, H-H in [H][H] 435.4
Formed: C-H in COC=O 415.9, C-H in C=CC1CC1 445.2
ΔH = 858.3 - 861.1 = -2.8 kJ/mol

CC(C)c1nc(N)cs1 + CCl -> Cc1csc(C(C)C)n1 + NCl
Broken: C-N in CC(C)c1nc(N)cs1 447.0, C-Cl in CCl 349.7
Formed: C-C in Cc1csc(C(C)C)n1 446.0, N-Cl in NCl 256.4
ΔH = 796.7 - 702.4 = 94.3 kJ/mol